Computed electron affinities of radicals (isolated molecules, 298.15 K, from a machine-learned potential, ±2 kJ/mol)

radical: anion, electron affinity (kJ/mol)
[CH2]C(=O)Oc1c[nH]c2cc(N)ccc12: [CH2-]C(=O)Oc1c[nH]c2cc(N)ccc12, 191
CC(=O)OC1=C[N]c2cc(N)ccc21: CC(=O)Oc1c[n-]c2cc(N)ccc12, 225
CC(=O)Oc1c[nH]c2cc([NH])ccc12: CC(=O)Oc1c[nH]c2cc([NH-])ccc12, 156